Distorted molecules: computed positions (Å), displacements from the relaxed shape (Å), forces (eV/Å, ±0.009) and work on the way back, half of force times distance (eV); atoms in the order of the SMILES, hydrogens last

**N[C@@H](O)CCCO**

Positions:
N1 -0.93 1.03 1.54
C2 -0.92 -0.37 1.17
O3 -1.85 -0.70 0.14
C4 0.50 -0.83 0.86
C5 1.29 -0.20 -0.20
C6 0.83 0.01 -1.57
O7 -0.35 0.81 -1.67
H8 -1.86 1.29 1.83
H9 -0.70 1.59 0.74
H10 -1.27 -0.94 2.04
H11 -1.59 -0.18 -0.62
H12 1.04 -0.85 1.80
H13 0.43 -1.86 0.50
H14 2.33 -0.39 -0.14
H15 1.39 1.04 0.22
H16 0.62 -1.01 -1.90
H17 1.61 0.44 -2.21
H18 -0.58 0.91 -2.59

Displacements:
N1 0.00 0.00 0.00
C2 0.00 0.00 0.00
O3 0.00 0.00 0.00
C4 0.00 0.00 0.00
C5 -0.02 -0.21 -0.07
C6 0.00 0.00 0.00
O7 0.00 0.00 0.00
H8 0.00 0.00 0.00
H9 0.00 0.00 0.00
H10 0.00 0.00 0.00
H11 0.00 0.00 0.00
H12 0.00 0.00 0.00
H13 0.00 0.00 0.00
H14 0.00 0.00 0.00
H15 0.00 0.00 0.00
H16 0.00 0.00 0.00
H17 0.00 0.00 0.00
H18 0.00 0.00 0.00

Forces:
N1 0.01 -0.02 -0.01
C2 -0.02 0.20 -0.17
O3 0.01 -0.02 0.01
C4 -0.67 -2.00 0.24
C5 0.40 7.53 2.47
C6 -0.55 -1.36 -1.58
O7 0.19 -0.02 0.43
H8 -0.02 -0.01 0.02
H9 0.04 0.01 -0.01
H10 0.09 0.00 -0.03
H11 -0.02 0.01 -0.01
H12 0.12 0.10 -0.18
H13 -0.44 -0.49 0.54
H14 1.11 -0.98 -0.22
H15 -0.12 -2.85 -0.97
H16 -0.28 -0.02 -0.79
H17 0.06 -0.04 0.25
H18 0.07 -0.05 0.00

Work:
N1 0.00
C2 0.00
O3 0.00
C4 0.00
C5 0.88
C6 0.00
O7 0.00
H8 0.00
H9 0.00
H10 0.00
H11 0.00
H12 0.00
H13 0.00
H14 0.00
H15 0.00
H16 0.00
H17 0.00
H18 0.00

Sum of the work: 0.88 eV. Energy above the relaxed shape: 1.01 eV

**C#CCC[C@@H](C)OOC**

Positions:
C1 -1.84 -0.99 -2.44
C2 -0.70 -1.48 -1.75
C3 0.46 -1.80 -0.95
C4 0.03 -1.38 0.63
C5 0.07 -0.05 0.85
C6 -0.32 0.44 2.25
O7 1.18 0.61 0.61
O8 0.74 2.10 0.47
C9 0.74 2.40 -1.02
H10 -2.59 -0.82 -2.89
H11 1.32 -1.11 -1.19
H12 0.65 -2.87 -0.98
H13 1.11 -1.73 1.10
H14 -0.75 -2.02 0.79
H15 -0.84 0.30 0.26
H16 0.30 -0.08 3.05
H17 -1.27 -0.44 2.68
H18 -0.45 1.42 2.53
H19 1.68 2.26 -1.34
H20 0.62 3.55 -1.10
H21 0.05 1.76 -1.64

Displacements:
C1 -0.14 0.12 -0.04
C2 0.04 -0.07 -0.02
C3 0.05 -0.04 -0.06
C4 -0.14 0.08 0.04
C5 0.16 -0.06 -0.02
C6 0.08 0.16 -0.07
O7 0.06 -0.06 0.14
O8 -0.08 0.01 0.04
C9 -0.03 -0.01 -0.07
H10 -0.05 0.04 0.10
H11 0.04 0.10 0.05
H12 0.02 -0.05 0.04
H13 0.07 0.05 -0.07
H14 -0.06 0.00 -0.16
H15 0.06 -0.07 0.03
H16 -0.09 0.03 0.09
H17 0.08 -0.25 0.08
H18 0.04 0.07 0.03
H19 -0.06 0.04 0.09
H20 0.07 0.07 -0.12
H21 0.06 -0.09 -0.18

Forces:
C1 18.66 -6.01 11.37
C2 -9.24 3.91 -6.13
C3 -0.84 1.93 1.66
C4 8.67 -5.92 -2.63
C5 -7.87 6.05 2.25
C6 -1.98 -7.97 3.52
O7 3.95 3.05 -2.89
O8 0.17 -0.95 -2.04
C9 -2.49 1.13 1.95
H10 -9.31 2.08 -5.70
H11 -0.59 -1.09 -0.06
H12 0.39 0.31 0.03
H13 -2.69 -0.27 -0.26
H14 -2.32 -1.02 1.38
H15 1.16 0.46 -0.15
H16 0.45 1.04 -1.15
H17 1.57 3.20 -1.51
H18 -0.67 2.01 -0.11
H19 3.27 -0.82 -1.03
H20 -0.55 -2.01 0.40
H21 0.25 0.88 1.11

Work:
C1 1.89
C2 0.26
C3 0.11
C4 0.90
C5 0.83
C6 0.84
O7 0.18
O8 0.05
C9 0.04
H10 0.01
H11 0.07
H12 0.00
H13 0.09
H14 0.04
H15 -0.02
H16 0.06
H17 0.40
H18 -0.06
H19 0.16
H20 0.11
H21 0.13

Sum of the work: 6.10 eV. Energy above the relaxed shape: 6.44 eV